A molecule relaxed and distorted, calculated positions (bohr). Atoms in the order of the SMILES, hydrogens last

# CC(=N)CC(F)(F)F

0.0648 hartree higher:
{"atoms": ["C", "C", "N", "C", "C", "F", "F", "F", "H", "H", "H", "H", "H", "H"],
 "positions": [[1.357, 2.206, 1.519], [1.4, 0.465, -0.439], [3.06, 0.666, -2.395], [-0.152, -2.215, -0.601], [-3.024, -1.38, -0.428], [-3.499, -0.366, 1.946], [-3.554, 0.337, -2.04], [-4.391, -3.317, -0.752], [1.741, 1.14, 3.208], [-0.362, 3.196, 1.968], [3.02, 3.374, 1.645], [4.185, 2.34, -2.37], [0.423, -3.121, 1.127], [0.229, -2.901, -2.239]]}

Relaxed:
{"atoms": ["C", "C", "N", "C", "C", "F", "F", "F", "H", "H", "H", "H", "H", "H"],
 "positions": [[1.456, 2.137, 1.637], [1.518, 0.368, -0.583], [2.917, 0.617, -2.525], [-0.151, -1.945, -0.509], [-2.935, -1.375, -0.336], [-3.578, -0.375, 1.906], [-3.681, 0.255, -2.113], [-4.301, -3.482, -0.615], [1.685, 1.097, 3.399], [-0.356, 3.108, 1.74], [2.952, 3.536, 1.479], [4.004, 2.2, -2.362], [0.315, -3.123, 1.116], [0.159, -3.019, -2.23]]}